Computed electron affinities of radicals (gas phase, 298.15 K, machine-learned potential, ±0.6 kcal/mol)

| radical | anion | electron affinity (kcal/mol) |
| --- | --- | --- |
| C=CC1(N(C)C)CC(OC)C2=N[N]N=C21 | C=CC1(N(C)C)CC(OC)c2n[n-]nc21 | 84.2 |